# Calculated isomers (isolated molecules, 298.15 K)

## C6H10FNO2 (±0.2 kcal/mol)

isomer	enthalpy above the lowest of these (kcal/mol)
CN(/C=C\C(=O)O)CCF	4.2
CN(/C=C/C(=O)O)CCF	0.0

## C17H17N5S (±1 kcal/mol)

isomer	enthalpy above the lowest of these (kcal/mol)
C[C@](N)(c1cc2cc(Cc3cc[nH]c3)ccc2[nH]1)c1nncs1	0.0
CSc1cccc(/N=C/c2n[nH]cc2CNc2ccccn2)c1	6.4

## C16H29NS (±0.8 kcal/mol)

isomer	enthalpy above the lowest of these (kcal/mol)
C1CC[C@H](NC[C@@]23CCCC[C@H]2CCCC3)SC1	1.8
CN(C)[C@H]1CS[C@H]2CCC[C@H]3CCCCC[C@@]32C1	12.3
CN1CSCC[C@H]1C[C@H]1CCC[C@H]2CCCC[C@@H]21	0.0
S[C@]12CCC[C@@H]1CC[C@@H](CN1CCCCCC1)C2	10.0
C1CCN[C@]23CCCCS[C@H]2CCCC[C@H]3CC1	20.5